Bond strengths (computed, isolated molecules, 298.15 K, ±0.5 kcal/mol)

**CN(CBr)C(=O)CCO**

bond: radicals formed, bond dissociation enthalpy (kcal/mol)
O-H: CN(CBr)C(=O)CC[O] + [H], 108.0
C-O: [CH2]CC(=O)N(C)CBr + [OH], 97.2
C-H: CN([CH]Br)C(=O)CCO + [H], 96.8
C-H: CN(CBr)C(=O)[CH]CO + [H], 96.6
C-H: [CH2]N(CBr)C(=O)CCO + [H], 95.5
C-H: CN(CBr)C(=O)C[CH]O + [H], 95.5
C-N: C[N]CBr + O=[C]CCO, 94.3
C-N: [CH3] + O=C(CCO)[N]CBr, 92.6
C-N: C[N]C(=O)CCO + [CH2]Br, 92.3
C-C: CN([C]=O)CBr + [CH2]CO, 90.6
C-C: [CH2]C(=O)N(C)CBr + [CH2]O, 86.6
C-Br: [CH2]N(C)C(=O)CCO + [Br], 64.6

**CN(CBr)C(=O)CCc1ccccc1**

C-H: CN(CBr)C(=O)CCc1cc[c]cc1 + [H], 113.0
C-H: CN(CBr)C(=O)CCc1c[c]ccc1 + [H], 112.7
C-H: CN(CBr)C(=O)CCc1[c]cccc1 + [H], 112.7
C-C: [CH2]CC(=O)N(C)CBr + [c]1ccccc1, 103.9
C-H: CN([CH]Br)C(=O)CCc1ccccc1 + [H], 97.3
C-H: [CH2]N(CBr)C(=O)CCc1ccccc1 + [H], 95.1
C-H: CN(CBr)C(=O)[CH]Cc1ccccc1 + [H], 95.1
C-N: C[N]CBr + O=[C]CCc1ccccc1, 93.2
C-N: [CH3] + O=C(CCc1ccccc1)[N]CBr, 91.5
C-N: C[N]C(=O)CCc1ccccc1 + [CH2]Br, 91.3
C-C: CN([C]=O)CBr + [CH2]Cc1ccccc1, 88.9
C-H: CN(CBr)C(=O)C[CH]c1ccccc1 + [H], 88.4
C-C: [CH2]C(=O)N(C)CBr + [CH2]c1ccccc1, 75.5
C-Br: [CH2]N(C)C(=O)CCc1ccccc1 + [Br], 65.8

**CN(CBr)C(=O)CO**

O-H: CN(CBr)C(=O)C[O] + [H], 108.5
C-H: CN([CH]Br)C(=O)CO + [H], 96.7
C-H: [CH2]N(CBr)C(=O)CO + [H], 95.5
C-N: C[N]CBr + O=[C]CO, 94.8
C-N: [CH3] + O=C(CO)[N]CBr, 92.8
C-O: [CH2]C(=O)N(C)CBr + [OH], 92.3
C-N: C[N]C(=O)CO + [CH2]Br, 92.1
C-C: CN([C]=O)CBr + [CH2]O, 85.6
C-H: CN(CBr)C(=O)[CH]O + [H], 84.5
C-Br: [CH2]N(C)C(=O)CO + [Br], 64.2

**CN(CBr)C(=O)C[Si](C)(C)C**

C-H: [CH2][Si](C)(C)CC(=O)N(C)CBr + [H], 101.6
C-H: CN([CH]Br)C(=O)C[Si](C)(C)C + [H], 96.6
C-H: CN(CBr)C(=O)[CH][Si](C)(C)C + [H], 96.3
C-H: [CH2]N(CBr)C(=O)C[Si](C)(C)C + [H], 94.6
C-Si: CN(CBr)C(=O)C[Si](C)C + [CH3], 93.0
C-N: [CH3] + C[Si](C)(C)CC(=O)[N]CBr, 92.0
C-N: C[N]CBr + C[Si](C)(C)C[C]=O, 91.7
C-N: C[N]C(=O)C[Si](C)(C)C + [CH2]Br, 90.8
C-Si: [CH2]C(=O)N(C)CBr + C[Si](C)C, 90.6
C-C: CN([C]=O)CBr + [CH2][Si](C)(C)C, 88.1
C-Br: [CH2]N(C)C(=O)C[Si](C)(C)C + [Br], 65.5